One bond to hydrogen stretched or pressed, calculated positions (Å) and forces (kJ/mol/Å, ±0.9). Atoms in the order of the SMILES, hydrogens last

| molecule | bond | relaxed length (Å) | length (Å) | force on H, away from its neighbour (kJ/mol/Å) | energy above the relaxed shape (kJ/mol) |
| --- | --- | --- | --- | --- | --- |
| N#C[C@H]1C=C[C@@H](C=O)C=C1 | C6–H14 | 1.091 | 1.200 | -249.1 | 15.1 |
| C/C=C\C=N\CO | C1–H8 | 1.091 | 1.418 | -424.7 | 94.4 |

## N#C[C@H]1C=C[C@@H](C=O)C=C1

17
positions, forces
N -3.381 0.551 0.988 1.2 -0.1 -0.6
C -2.475 0.640 0.274 -0.9 -0.2 1.0
C -1.320 0.752 -0.632 0.8 -1.5 0.8
C -0.209 1.521 0.033 -1.5 2.2 -0.4
C 0.991 0.999 0.279 9.7 0.1 -2.0
C 1.360 -0.422 -0.024 195.4 -9.2 -102.5
C 1.517 -1.165 1.299 13.4 -0.7 -6.6
O 2.550 -1.651 1.681 -3.0 -1.0 2.9
C 0.317 -1.120 -0.844 11.5 -3.2 -2.4
C -0.887 -0.614 -1.096 -4.0 1.9 -1.5
H -1.675 1.322 -1.496 0.1 0.8 -1.3
H -0.422 2.548 0.298 0.2 -1.8 0.1
H 1.750 1.612 0.750 -1.7 -1.5 -0.7
H 2.429 -0.473 -0.567 -221.5 10.4 113.4
H 0.592 -1.223 1.900 0.4 1.5 -2.3
H 0.569 -2.104 -1.220 -1.0 2.3 1.3
H -1.608 -1.178 -1.674 0.9 -0.1 0.8

## C/C=C\C=N\CO

16
positions, forces
C -1.283 0.322 2.379 -274.5 -175.9 65.4
C -1.552 1.072 1.114 -25.8 -18.8 24.3
C -0.909 0.958 -0.057 5.0 -5.0 -4.2
C 0.200 0.056 -0.328 1.0 -1.2 -4.4
N 0.744 0.023 -1.481 -2.1 2.7 3.6
C 1.848 -0.891 -1.661 1.5 -3.3 0.1
O 1.621 -1.710 -2.781 -0.2 0.4 1.0
H -2.407 -0.469 2.726 337.9 236.5 -101.5
H -1.123 1.020 3.202 -26.6 -17.2 8.0
H -0.418 -0.330 2.314 -19.1 -20.4 5.1
H -2.367 1.785 1.161 1.9 0.3 1.2
H -1.213 1.568 -0.897 1.0 1.8 1.8
H 0.554 -0.595 0.476 0.6 -0.8 1.3
H 2.754 -0.292 -1.792 -0.7 0.1 0.1
H 1.985 -1.567 -0.812 -0.4 1.0 -1.1
H 1.307 -1.134 -3.483 0.3 0.0 -0.5